Geometry and vibrations of COC(=O)CCOc1ccc(OC)c(C)c1N, C12H17NO4, computed (isolated molecules, Å, at the energy minimum)

34
COC(=O)CCOc1ccc(OC)c(C)c1N C12H17NO4
H -0.889 -1.942 3.058
C -0.839 3.595 -1.224
H 0.247 2.351 1.786
O -1.987 3.240 -1.303
C -0.372 -0.352 1.721
H 1.390 -4.341 -0.295
H 2.404 -3.097 -1.038
O 0.136 -4.002 1.620
H 0.062 -3.899 3.690
H 1.401 -1.285 -2.208
C -0.868 4.129 -3.492
C 1.379 -3.374 -0.786
C -0.416 -1.693 2.122
C 0.755 -2.332 0.094
H -1.729 4.783 -3.386
C -0.029 3.588 0.047
H 1.025 3.731 -0.178
N 1.435 -0.607 -1.466
C 0.223 -0.006 0.527
H 1.171 0.315 -1.773
H -0.356 -5.445 2.919
C -0.246 2.304 0.812
H -1.208 3.137 -3.775
O 0.322 1.269 0.031
H -0.173 4.522 -4.225
O -0.135 4.070 -2.262
H -0.816 0.398 2.357
H -0.369 4.429 0.654
C -0.453 -4.367 2.848
C 0.790 -0.998 -0.294
H 0.828 -3.483 -1.724
C 0.140 -2.669 1.311
H -1.314 2.127 0.956
H -1.510 -4.095 2.878

Harmonic vibrations (cm^-1): 10, 25, 26, 76, 87, 113, 120, 150, 159, 169, 176, 230, 250, 273, 273, 294, 318, 336, 361, 367, 398, 404, 453, 501, 518, 556, 604, 613, 624, 658, 705, 713, 749, 758, 784, 870, 874, 897, 924, 1003, 1007, 1049, 1051, 1057, 1101, 1123, 1150, 1184, 1186, 1200, 1205, 1215, 1225, 1228, 1267, 1272, 1284, 1298, 1321, 1383, 1401, 1410, 1426, 1467, 1477, 1482, 1494, 1496, 1504, 1505, 1508, 1512, 1518, 1523, 1544, 1634, 1664, 1668, 1800, 3017, 3019, 3026, 3067, 3068, 3077, 3080, 3084, 3137, 3150, 3151, 3162, 3182, 3212, 3231, 3565, 3672
Zero-point energy: 177.5 kcal/mol
Entropy at 298.15 K (vibrations below 60 cm^-1 counted as 60): 566.7 J/(mol K)
Rotational constants (GHz): 1.076, 0.198, 0.179